## Calculated tautomers (isolated molecules, 298.15 K, ±2 kJ/mol)

tautomer A,tautomer B,ΔH (A to B) (kJ/mol),ΔG (A to B) (kJ/mol)
C=CC(=CO)CC(C=C)CCl,C=CC(C=O)CC(C=C)CCl,-3,-9
C=CC(=CO)CC(C=C)COC,C=CC(C=O)CC(C=C)COC,-14,-18
C=CC(C=O)CC(C=C)OC(=C)O,C=CC(C=O)CC(C=C)OC(C)=O,-105,-113
C=CC(=CO)CC(C=C)OC(=C)O,C=CC(C=O)CC(C=C)OC(C)=O,-125,-134
C=CC(=CO)CC(C=C)OC(C)=O,C=CC(C=O)CC(C=C)OC(C)=O,-4,-7
C=CC(=CO)CC(C=C)c1ccc(F)cc1,C=CC(C=O)CC(C=C)c1ccc(F)cc1,-14,-17